Enthalpies of homolysis (calculated, isolated molecules, 298.15 K, machine-learned potential, ±0.5 kcal/mol)

CN(C)c1nc[nH]n1:

bond: radicals formed; enthalpy of homolysis (kcal/mol)
C-N: [CH3] + C[N]c1nc[nH]n1; 75.8
N-H: CN(C)C1=N[N]C=N1 + [H]; 87.9
C-H: [CH2]N(C)c1nc[nH]n1 + [H]; 92.4
C-N: C[N]C + [c]1nc[nH]n1; 106.3
C-H: CN(C)c1n[c][nH]n1 + [H]; 117.8

CSCCCOC(C)=O:

C-S: C[S] + [CH2]CCOC(C)=O; 73.3
C-S: [CH3] + CC(=O)OCCC[S]; 73.4
C-C: [CH2]SC + [CH2]COC(C)=O; 83.0
C-C: [CH2]CSC + [CH2]OC(C)=O; 88.8
C-O: [CH2]CCSC + CC([O])=O; 89.5
C-H: CS[CH]CCOC(C)=O + [H]; 92.8
C-H: [CH2]SCCCOC(C)=O + [H]; 93.4
C-C: CSCCCO[C]=O + [CH3]; 94.2
C-H: CSC[CH]COC(C)=O + [H]; 97.8
C-H: CSCC[CH]OC(C)=O + [H]; 98.2
C-H: [CH2]C(=O)OCCCSC + [H]; 98.6
C-O: CSCCC[O] + C[C]=O; 99.3

CSC1OC1CC(=O)O:

C-S: [CH3] + O=C(O)CC1OC1[S]; 73.4
C-S: C[S] + O=C(O)CC1[CH]O1; 78.3
C-C: [CH2]C1OC1SC + O=[C]O; 89.3
C-C: CSC1[CH]O1 + [CH2]C(=O)O; 90.9
C-H: CSC1OC1[CH]C(=O)O + [H]; 92.9
C-H: [CH2]SC1OC1CC(=O)O + [H]; 95.2
C-H: CS[C]1OC1CC(=O)O + [H]; 98.3
C-H: CSC1O[C]1CC(=O)O + [H]; 102.7
C-O: CSC1OC1C[C]=O + [OH]; 109.7
O-H: CSC1OC1CC([O])=O + [H]; 110.4

C#CCCC(C)C#N:

C-C: C#C[CH2] + [CH2]C(C)C#N; 80.7
C-C: C#CC[CH2] + C[CH]C#N; 82.8
C-C: C#CCC[CH]C#N + [CH3]; 83.0
C-H: C#C[CH]CC(C)C#N + [H]; 89.8
C-H: C#CCC[C](C)C#N + [H]; 91.3
C-H: C#CC[CH]C(C)C#N + [H]; 101.8
C-H: C#CCCC([CH2])C#N + [H]; 103.0
C-C: C#CCC[CH]C + [C]#N; 120.1
C-C: [C]#C + [CH2]CC(C)C#N; 125.7
C-H: [C]#CCCC(C)C#N + [H]; 133.3

C#CC(O)C(C)O:

C-C: C#C[CH]O + C[CH]O; 73.8
C-O: C#C[CH]C(C)O + [OH]; 84.8
C-H: C#C[C](O)C(C)O + [H]; 85.2
C-C: C#CC(O)[CH]O + [CH3]; 88.0
C-H: C#CC(O)[C](C)O + [H]; 94.5
C-O: C#CC(O)[CH]C + [OH]; 98.2
C-H: C#CC(O)C([CH2])O + [H]; 102.8
O-H: C#CC([O])C(C)O + [H]; 107.1
O-H: C#CC(O)C(C)[O] + [H]; 107.4
C-C: [C]#C + CC(O)[CH]O; 120.8
C-H: [C]#CC(O)C(C)O + [H]; 132.6

CCC(=O)NC[N+](=O)[O-]:

C-N: [CH2]NC(=O)CC + O=[N+][O-]; 56.0
C-C: [CH3] + [CH2]C(=O)NC[N+](=O)[O-]; 86.8
C-H: CCC(=O)N[CH][N+](=O)[O-] + [H]; 87.8
C-C: [CH2]C + O=[C]NC[N+](=O)[O-]; 90.6
C-H: C[CH]C(=O)NC[N+](=O)[O-] + [H]; 93.5
C-N: CC[C]=O + [NH]C[N+](=O)[O-]; 96.0
C-N: CCC([NH])=O + [CH2][N+](=O)[O-]; 96.9
C-H: [CH2]CC(=O)NC[N+](=O)[O-] + [H]; 101.9
N-H: CCC(=O)[N]C[N+](=O)[O-] + [H]; 110.2